Conformers, computed (gas phase, atoms numbered as in the SMILES, hydrogens last, machine-learned potential, ±0.1 kcal/mol)

CC[C@@H]1C[C@H](S(=O)(=O)Nc2cccs2)[C@@H](CSc2ccccc2)S1

conformer,shape,energy above the lowest (kcal/mol)
1,C1-C2-C3-C4 -179°; C4-C5-S6-O7 42°; C5-S6-N9-C10 67°; S6-N9-C10-C11 58°; C5-C15-C16-S17 -166°,0.00
2,C1-C2-C3-C4 53°; C4-C5-S6-O7 42°; C5-S6-N9-C10 67°; S6-N9-C10-C11 58°; C5-C15-C16-S17 -163°,0.63
3,C1-C2-C3-C4 -65°; C4-C5-S6-O7 40°; C5-S6-N9-C10 61°; S6-N9-C10-C11 -121°; C5-C15-C16-S17 -167°,0.64
4,C1-C2-C3-C4 179°; C4-C5-S6-O7 -161°; C5-S6-N9-C10 -58°; S6-N9-C10-C11 113°; C5-C15-C16-S17 55°,0.74
5,C1-C2-C3-C4 180°; C4-C5-S6-O7 165°; C5-S6-N9-C10 73°; S6-N9-C10-C11 77°; C5-C15-C16-S17 -68°,4.79

CCSc1nnc2nc(C)c(C)nc2n1

conformer,shape,energy above the lowest (kcal/mol)
1,C1-C2-S3-C4 -77°; C2-S3-C4-N5 178°,0.00
2,C1-C2-S3-C4 -180°; C2-S3-C4-N5 180°,0.56
3,C1-C2-S3-C4 77°; C2-S3-C4-N5 4°,1.05
4,C1-C2-S3-C4 180°; C2-S3-C4-N5 0°,1.58

OCCSc1nnns1

conformer,shape,energy above the lowest (kcal/mol)
1,H10-O1-C2-C3 38°; O1-C2-C3-S4 56°; C2-C3-S4-C5 -87°; C3-S4-C5-N6 6°; hydrogen bond O1-H···N6 2.11 Å,0.00
2,H10-O1-C2-C3 -70°; O1-C2-C3-S4 62°; C2-C3-S4-C5 79°; C3-S4-C5-N6 2°,0.06
3,H10-O1-C2-C3 168°; O1-C2-C3-S4 -66°; C2-C3-S4-C5 -79°; C3-S4-C5-N6 -1°,0.91
4,H10-O1-C2-C3 168°; O1-C2-C3-S4 174°; C2-C3-S4-C5 79°; C3-S4-C5-N6 -1°,1.32
5,H10-O1-C2-C3 -74°; O1-C2-C3-S4 178°; C2-C3-S4-C5 78°; C3-S4-C5-N6 2°,1.81

C=CCCOCOCCO

conformer,shape,energy above the lowest (kcal/mol)
1,C1-C2-C3-C4 119°; C2-C3-C4-O5 -68°; C3-C4-O5-C6 166°; C4-O5-C6-O7 -69°; O5-C6-O7-C8 -65°,0.00
2,C1-C2-C3-C4 120°; C2-C3-C4-O5 -67°; C3-C4-O5-C6 174°; C4-O5-C6-O7 -67°; O5-C6-O7-C8 -63°,0.05
3,C1-C2-C3-C4 -4°; C2-C3-C4-O5 70°; C3-C4-O5-C6 -176°; C4-O5-C6-O7 -66°; O5-C6-O7-C8 -65°,1.09
4,C1-C2-C3-C4 118°; C2-C3-C4-O5 177°; C3-C4-O5-C6 178°; C4-O5-C6-O7 67°; O5-C6-O7-C8 69°,1.27
5,C1-C2-C3-C4 118°; C2-C3-C4-O5 69°; C3-C4-O5-C6 -173°; C4-O5-C6-O7 -180°; O5-C6-O7-C8 -77°; hydrogen bond O10-H···O5 1.88 Å,1.30

NC(=O)C[C@@H](Br)C(F)(F)F

conformer,shape,energy above the lowest (kcal/mol)
1,H11-N1-C2-O3 -170°; N1-C2-C4-C5 -142°; C2-C4-C5-Br6 71°; C4-C5-C7-F8 62°,0.00
2,H11-N1-C2-O3 6°; N1-C2-C4-C5 143°; C2-C4-C5-Br6 158°; C4-C5-C7-F8 56°,1.12
3,H11-N1-C2-O3 -8°; N1-C2-C4-C5 62°; C2-C4-C5-Br6 62°; C4-C5-C7-F8 -58°,3.39
4,H11-N1-C2-O3 166°; N1-C2-C4-C5 73°; C2-C4-C5-Br6 -73°; C4-C5-C7-F8 -65°,3.49
5,H11-N1-C2-O3 7°; N1-C2-C4-C5 -61°; C2-C4-C5-Br6 171°; C4-C5-C7-F8 62°,4.32

NC(=O)N1C[C@@H](F)CC[C@H]1OC(=O)c1ccnc2[nH]cnc12

conformer,shape,energy above the lowest (kcal/mol)
1,H23-N1-C2-O3 -142°; N1-C2-N4-C5 -172°; C9-C10-O11-C12 -156°; C10-O11-C12-O13 4°; O11-C12-C14-C15 -4°; hydrogen bond N1-H···O13 2.00 Å,0.00
2,H23-N1-C2-O3 11°; N1-C2-N4-C5 11°; C9-C10-O11-C12 -79°; C10-O11-C12-O13 -3°; O11-C12-C14-C15 162°,0.79
3,H23-N1-C2-O3 -146°; N1-C2-N4-C5 -177°; C9-C10-O11-C12 70°; C10-O11-C12-O13 -13°; O11-C12-C14-C15 152°; hydrogen bond N1-H···N21 2.25 Å,0.83
4,H23-N1-C2-O3 -151°; N1-C2-N4-C5 177°; C9-C10-O11-C12 -158°; C10-O11-C12-O13 3°; O11-C12-C14-C15 -4°; hydrogen bond N1-H···O13 1.94 Å,1.50